Calculated conformers (gas phase, atoms numbered as in the SMILES, hydrogens last, ±0.4 kJ/mol):

**O=C(O)C[C@H]1C[C@H]1/C=C\c1ccc([N+](=O)[O-])cc1**

conformer	shape	energy above the lowest (kJ/mol)
1	O1-C2-O3-H19 0°; O1-C2-C4-C5 -6°; C2-C4-C5-C6 -152°; C6-C7-C8-C9 -166°; C8-C9-C10-C11 -40°	0.0
2	O1-C2-O3-H19 0°; O1-C2-C4-C5 150°; C2-C4-C5-C6 -142°; C6-C7-C8-C9 -166°; C8-C9-C10-C11 -37°	6.8
3	O1-C2-O3-H19 1°; O1-C2-C4-C5 6°; C2-C4-C5-C6 91°; C6-C7-C8-C9 -166°; C8-C9-C10-C11 -36°	9.0
4	O1-C2-O3-H19 0°; O1-C2-C4-C5 7°; C2-C4-C5-C6 -153°; C6-C7-C8-C9 -43°; C8-C9-C10-C11 -35°	9.5
5	O1-C2-O3-H19 0°; O1-C2-C4-C5 6°; C2-C4-C5-C6 86°; C6-C7-C8-C9 -47°; C8-C9-C10-C11 149°	13.3

**O=C(O)C[C@H]1C[C@@H]1/C=C\c1ccc([N+](=O)[O-])cc1**

conformer	shape	energy above the lowest (kJ/mol)
1	O1-C2-O3-H19 1°; O1-C2-C4-C5 7°; C2-C4-C5-C6 -152°; C6-C7-C8-C9 156°; C8-C9-C10-C11 -139°	0.0
2	O1-C2-O3-H19 5°; O1-C2-C4-C5 -42°; C2-C4-C5-C6 -174°; C6-C7-C8-C9 -132°; C8-C9-C10-C11 -50°; hydrogen bond O3-H···O15 2.12 Å	4.8
3	O1-C2-O3-H19 0°; O1-C2-C4-C5 -86°; C2-C4-C5-C6 -47°; C6-C7-C8-C9 160°; C8-C9-C10-C11 -149°	8.2

**N[C@H]1NC(=O)[C@@H]1C1CC1**

conformer	shape	energy above the lowest (kJ/mol)
1	H10-N1-C2-N3 176°; C4-C6-C7-C8 44°	0.0
2	H10-N1-C2-N3 76°; C4-C6-C7-C8 99°	1.4
3	H10-N1-C2-N3 -46°; C4-C6-C7-C8 -70°	2.8
4	H10-N1-C2-N3 178°; C4-C6-C7-C8 166°	4.1

**CC(C)CCC[S@](C)=O**

conformer	shape	energy above the lowest (kJ/mol)
1	C1-C2-C4-C5 174°; C2-C4-C5-C6 -175°; C4-C5-C6-S7 -178°; C5-C6-S7-C8 175°	0.0
2	C1-C2-C4-C5 -61°; C2-C4-C5-C6 -175°; C4-C5-C6-S7 69°; C5-C6-S7-C8 172°	0.4
3	C1-C2-C4-C5 -57°; C2-C4-C5-C6 -58°; C4-C5-C6-S7 -174°; C5-C6-S7-C8 175°	1.0
4	C1-C2-C4-C5 -180°; C2-C4-C5-C6 59°; C4-C5-C6-S7 161°; C5-C6-S7-C8 65°	3.0
5	C1-C2-C4-C5 -176°; C2-C4-C5-C6 174°; C4-C5-C6-S7 -176°; C5-C6-S7-C8 -75°	4.1

**CC(=O)Nc1cc(-c2ccco2)[nH]n1**

conformer	shape	energy above the lowest (kJ/mol)
1	C1-C2-N4-C5 179°; C2-N4-C5-C6 1°; C6-C7-C8-C9 1°	0.0
2	C1-C2-N4-C5 -179°; C2-N4-C5-C6 -1°; C6-C7-C8-C9 -179°	6.9
3	C1-C2-N4-C5 0°; C2-N4-C5-C6 0°; C6-C7-C8-C9 0°	14.8
4	C1-C2-N4-C5 0°; C2-N4-C5-C6 -180°; C6-C7-C8-C9 0°	14.9
5	C1-C2-N4-C5 0°; C2-N4-C5-C6 0°; C6-C7-C8-C9 -180°	19.3

**N#CCO[SiH2]CC#N**

conformer	shape	energy above the lowest (kJ/mol)
1	C2-C3-O4-Si5 73°; C3-O4-Si5-C6 87°; O4-Si5-C6-C7 -55°	0.0
2	C2-C3-O4-Si5 -65°; C3-O4-Si5-C6 85°; O4-Si5-C6-C7 178°	0.7
3	C2-C3-O4-Si5 -84°; C3-O4-Si5-C6 43°; O4-Si5-C6-C7 -69°	0.9
4	C2-C3-O4-Si5 -136°; C3-O4-Si5-C6 -79°; O4-Si5-C6-C7 55°	1.4
5	C2-C3-O4-Si5 70°; C3-O4-Si5-C6 171°; O4-Si5-C6-C7 -179°	4.6